# Vibrations of CO[N@]1C[C@@H]1c1ccccc1, C9H11NO (computed, gas phase, harmonic)

Vibrational wavenumbers, cm⁻¹: 50, 80, 140, 172, 206, 269, 296, 387, 413, 441, 498, 540, 626, 645, 707, 713, 747, 790, 833, 854, 927, 965, 985, 1004, 1008, 1019, 1052, 1080, 1096, 1113, 1129, 1166, 1174, 1187, 1206, 1207, 1238, 1266, 1332, 1358, 1420, 1462, 1483, 1486, 1501, 1517, 1540, 1630, 1654, 3021, 3094, 3142, 3144, 3164, 3172, 3183, 3194, 3206, 3219, 3239
Zero-point energy: 114.9 kcal/mol
Entropy at 298.15 K (vibrations below 60 cm^-1 counted as 60): 406.3 J/(mol K)
Rotational constants (GHz): 2.103, 0.787, 0.733